## Conformers (calculated, isolated molecules, atoms numbered as in the SMILES, hydrogens last, machine-learned potential, ±0.004 eV)

### CC(=O)CC(=O)Cc1ccc(C)cc1

conformer: shape | relative energy (eV)
1: C1-C2-C4-C5 161°; C2-C4-C5-O6 126°; C4-C5-C7-C8 -37°; C5-C7-C8-C9 105° | 0.000
2: C1-C2-C4-C5 153°; C2-C4-C5-O6 132°; C4-C5-C7-C8 -34°; C5-C7-C8-C9 112° | 0.002
3: C1-C2-C4-C5 94°; C2-C4-C5-O6 -100°; C4-C5-C7-C8 63°; C5-C7-C8-C9 76° | 0.002
4: C1-C2-C4-C5 -79°; C2-C4-C5-O6 132°; C4-C5-C7-C8 91°; C5-C7-C8-C9 61° | 0.006

### C[C@@H](CS(C)(=O)=O)OC(=O)C[C@@H]1CO1

1: C1-C2-C3-S4 -178°; C2-C3-S4-C5 58°; C1-C2-O8-C9 135°; C2-O8-C9-O10 -4°; O8-C9-C11-C12 -45° | 0.000
2: C1-C2-C3-S4 179°; C2-C3-S4-C5 59°; C1-C2-O8-C9 137°; C2-O8-C9-O10 -8°; O8-C9-C11-C12 -12° | 0.007
3: C1-C2-C3-S4 -90°; C2-C3-S4-C5 -76°; C1-C2-O8-C9 161°; C2-O8-C9-O10 1°; O8-C9-C11-C12 167° | 0.018
4: C1-C2-C3-S4 55°; C2-C3-S4-C5 64°; C1-C2-O8-C9 155°; C2-O8-C9-O10 0°; O8-C9-C11-C12 -127° | 0.028
5: C1-C2-C3-S4 -66°; C2-C3-S4-C5 -160°; C1-C2-O8-C9 160°; C2-O8-C9-O10 2°; O8-C9-C11-C12 -157° | 0.064

### NS(=O)(=O)c1nccnc1S

1: H12-N1-S2-O3 172°; N1-S2-C5-N6 -21°; N9-C10-S11-H16 171° | 0.000
2: H12-N1-S2-O3 173°; N1-S2-C5-N6 -30°; N9-C10-S11-H16 -7° | 0.025
3: H12-N1-S2-O3 -178°; N1-S2-C5-N6 -107°; N9-C10-S11-H16 14° | 0.088
4: H12-N1-S2-O3 -134°; N1-S2-C5-N6 104°; N9-C10-S11-H16 -11° | 0.103

### O[C@@H]1C[C@@H]1/C=C/c1ccco1

1: H12-O1-C2-C3 -73°; C3-C4-C5-C6 141°; C5-C6-C7-C8 180° | 0.000
2: H12-O1-C2-C3 145°; C3-C4-C5-C6 148°; C5-C6-C7-C8 2° | 0.016
3: H12-O1-C2-C3 -74°; C3-C4-C5-C6 142°; C5-C6-C7-C8 -5° | 0.046
4: H12-O1-C2-C3 74°; C3-C4-C5-C6 -134°; C5-C6-C7-C8 -180° | 0.073
5: H12-O1-C2-C3 -75°; C3-C4-C5-C6 -27°; C5-C6-C7-C8 178° | 0.099

### C[Si](C)(C)COCc1nnon1

1: C1-Si2-C5-O6 61°; Si2-C5-O6-C7 -179°; C5-O6-C7-C8 72°; O6-C7-C8-N9 70° | 0.000
2: C1-Si2-C5-O6 -57°; Si2-C5-O6-C7 -175°; C5-O6-C7-C8 73°; O6-C7-C8-N9 69° | 0.001
3: C1-Si2-C5-O6 60°; Si2-C5-O6-C7 -179°; C5-O6-C7-C8 -177°; O6-C7-C8-N9 74° | 0.021
4: C1-Si2-C5-O6 60°; Si2-C5-O6-C7 -101°; C5-O6-C7-C8 -73°; O6-C7-C8-N9 -71° | 0.095

### O=CC[C@@H](Cc1ccccc1)CC(F)F

1: O1-C2-C3-C4 -2°; C2-C3-C4-C5 167°; C3-C4-C5-C6 -63°; C4-C5-C6-C7 108°; C3-C4-C12-C13 140° | 0.000
2: O1-C2-C3-C4 -5°; C2-C3-C4-C5 162°; C3-C4-C5-C6 62°; C4-C5-C6-C7 -90°; C3-C4-C12-C13 159° | 0.022
3: O1-C2-C3-C4 0°; C2-C3-C4-C5 -68°; C3-C4-C5-C6 -177°; C4-C5-C6-C7 71°; C3-C4-C12-C13 145° | 0.034
4: O1-C2-C3-C4 9°; C2-C3-C4-C5 65°; C3-C4-C5-C6 56°; C4-C5-C6-C7 86°; C3-C4-C12-C13 165° | 0.039
5: O1-C2-C3-C4 118°; C2-C3-C4-C5 169°; C3-C4-C5-C6 -63°; C4-C5-C6-C7 109°; C3-C4-C12-C13 172° | 0.052